Electron affinities of radicals (calculated, isolated molecules, 298.15 K, ±0.5 kcal/mol)

radical             anion                electron affinity (kcal/mol)
COC1CCCC([S])N1     COC1CCCC([S-])N1     52.2
Cc1nnnn1C([NH])=O   Cc1nnnn1C([NH-])=O   92.3
[CH2]C(=O)NC=CBr    [CH2-]C(=O)NC=CBr    45.8
CC(=O)[N]C=CBr      CC(=O)[N-]C=CBr      62.8
C=Cc1cccc([S])c1    C=Cc1cccc([S-])c1    56.5
CC#CC1C[CH]C(=O)N1  CC#CC1C[CH-]C(=O)N1  36.0
CC#CC1CCC(=O)[N]1   CC#CC1CCC(=O)[N-]1   64.2